Computed proton affinities (isolated molecules, 298.15 K, ±2 kJ/mol)

**CN(C)c1nc([N+](=O)[O-])cs1**

| ion formed | atom | proton affinity (kJ/mol) |
| --- | --- | --- |
| C[NH+](C)c1nc([N+](=O)[O-])cs1 | N | 843 |

**COC(=O)c1csc(C(=O)OC)n1**

| ion formed | atom | proton affinity (kJ/mol) |
| --- | --- | --- |
| COC(=O)c1csc(C(=O)OC)[nH+]1 | N | 916 |
| COC(=O)c1nc(C(=[OH+])OC)cs1 | O | 869 |
| COC(=O)c1csc(C(=[OH+])OC)n1 | O | 852 |
| COC(=O)c1nc(C(=O)[OH+]C)cs1 | O | 796 |
| COC(=O)c1csc(C(=O)[OH+]C)n1 | O | 781 |